Calculated positions (Å), displacements from the relaxed shape (Å), forces (eV/Å, ±0.009) and work on the way back, half of force times distance (eV), distorted molecules. Atoms in the order of the SMILES, hydrogens last

C=C(C)c1ccc([S@](C)=O)cc1

atom x y z dx dy dz Fx Fy Fz work
C1 2.124 -1.965 -2.003 0.131 -0.044 -0.041 -10.898 6.299 4.446 0.944
C2 1.896 -1.245 -0.708 -0.066 0.206 0.001 9.744 -8.317 -5.295 1.181
C3 3.084 -1.628 0.151 -0.062 -0.022 -0.053 0.335 5.986 5.020 0.209
C4 0.878 -0.715 -0.111 0.103 0.025 0.072 -9.182 2.793 0.766 0.410
C5 -0.585 -1.031 -0.664 -0.076 0.008 -0.006 1.755 0.699 1.681 0.069
C6 -1.659 -0.310 -0.149 -0.037 0.052 0.035 1.410 -2.675 -1.631 0.124
C7 -1.450 0.639 0.811 0.009 0.003 0.038 1.819 0.954 -0.923 0.008
S8 -2.620 1.623 1.334 0.253 0.102 -0.084 -10.093 -10.558 -12.522 1.289
C9 -3.348 2.560 -0.165 -0.226 0.007 -0.129 4.712 14.035 12.940 1.318
O10 -2.480 2.295 2.423 -0.103 -0.125 -0.062 3.754 10.655 14.622 1.313
C11 -0.229 0.889 1.325 -0.024 -0.040 0.039 2.099 1.925 1.165 0.041
C12 0.936 0.281 0.892 0.033 0.045 0.083 0.789 -0.239 0.107 -0.012
H13 2.906 -2.312 -2.490 0.044 0.134 -0.156 3.505 -1.591 -1.678 -0.101
H14 0.965 -1.669 -2.484 -0.206 0.106 0.162 3.733 -1.414 -0.152 0.472
H15 3.676 -0.491 0.358 0.062 0.151 -0.053 -1.330 -2.783 -0.269 0.244
H16 3.887 -2.154 -0.199 -0.009 0.095 0.052 1.399 -1.760 -1.470 0.128
H17 2.894 -1.923 1.296 0.044 0.111 0.135 -0.049 0.405 -2.646 0.157
H18 -0.861 -1.913 -1.302 -0.224 -0.084 0.082 0.952 1.022 0.595 0.125
H19 -2.599 -0.714 -0.423 0.011 -0.094 0.122 -1.068 0.362 -0.142 0.032
H20 -4.051 3.255 0.254 -0.086 0.051 0.077 -0.711 -0.506 -0.726 0.010
H21 -3.166 1.910 -0.671 0.170 -0.011 0.224 1.515 -12.921 -11.764 1.118
H22 -2.159 3.102 -0.143 0.056 -0.033 0.052 -3.400 -0.145 -1.004 0.119
H23 -0.151 1.805 1.969 -0.033 0.116 -0.081 0.076 -1.159 -0.367 0.054
H24 1.878 0.733 1.315 -0.001 0.263 0.107 -0.867 -1.067 -0.753 0.180

Sum of the work: 9.431 eV. Energy above the relaxed shape: 10.705 eV

CC[SiH2]OCSC

atom x y z dx dy dz Fx Fy Fz work
C1 1.703 2.096 -0.801 -0.050 -0.132 0.028 -2.448 3.432 2.283 0.133
C2 0.666 0.994 -0.685 -0.225 0.030 0.046 40.626 -15.652 11.813 4.534
Si3 1.071 0.004 0.886 0.004 -0.143 -0.045 -0.357 13.854 -2.194 0.942
O4 0.488 -1.267 0.951 0.193 0.041 -0.088 -8.740 -13.848 2.104 1.220
C5 -1.135 -1.412 1.529 -0.124 0.040 -0.002 3.855 -4.115 1.332 0.323
S6 -2.158 -0.594 0.561 0.111 -0.021 -0.023 -2.732 3.984 0.501 0.199
C7 -2.300 -1.360 -0.952 -0.190 0.119 0.013 9.940 -8.137 4.140 1.402
H8 1.638 2.621 -1.704 -0.015 -0.082 0.100 0.117 0.195 -1.973 0.108
H9 1.421 3.026 -0.144 -0.042 0.063 -0.067 0.675 -1.746 -0.287 0.060
H10 2.694 1.844 -0.618 -0.115 -0.158 0.061 1.635 -0.577 0.434 0.035
H11 0.034 1.232 -0.922 0.194 0.029 -0.022 -37.294 13.129 -13.522 3.278
H12 1.253 0.292 -1.486 0.070 0.043 0.017 -2.187 0.797 1.214 0.049
H13 0.597 0.927 1.899 0.037 -0.112 -0.100 -0.345 0.457 0.970 0.080
H14 2.325 -0.093 1.097 -0.169 0.053 -0.073 5.920 -0.327 0.399 0.523
H15 -1.104 -1.090 2.600 -0.006 -0.024 0.050 0.012 0.387 -1.258 0.036
H16 -1.278 -2.565 1.593 -0.034 -0.049 0.063 0.591 1.887 -0.576 0.074
H17 -2.372 -2.506 -0.757 -0.020 0.024 0.061 -0.707 2.013 -0.920 -0.003
H18 -2.814 -0.912 -1.589 0.005 0.134 0.077 -4.625 3.649 -5.409 -0.025
H19 -0.871 -1.462 -1.443 0.233 -0.082 -0.081 -3.935 0.616 0.949 0.522

Sum of the work: 13.491 eV. Energy above the relaxed shape: 11.682 eV

NCC1=C[C@H]([C@@H]2CO2)C1

atom x y z dx dy dz Fx Fy Fz work
N1 -2.882 0.631 1.110 0.000 0.000 0.000 -0.282 1.218 -1.616 0.000
C2 -1.641 0.658 1.789 0.036 0.160 -0.144 -1.622 -5.657 4.909 0.835
C3 -0.519 0.132 1.077 0.000 0.000 0.000 1.056 0.829 -1.471 0.000
C4 0.696 0.658 0.861 0.000 0.000 0.000 0.297 -0.194 -0.108 0.000
C5 1.098 -0.399 -0.148 0.000 0.000 0.000 0.146 -0.150 0.201 0.000
C6 1.331 0.085 -1.543 0.000 0.000 0.000 -0.028 0.030 0.023 0.000
C7 2.219 -0.618 -2.467 0.000 0.000 0.000 -0.022 -0.009 -0.027 0.000
O8 2.639 0.591 -1.827 0.000 0.000 0.000 0.006 0.010 0.010 0.000
C9 -0.321 -1.012 0.104 0.000 0.000 0.000 -0.093 0.015 0.026 0.000
H10 -2.782 1.420 0.483 0.000 0.000 0.000 -0.827 0.044 -0.562 0.000
H11 -3.686 0.819 1.692 0.000 0.000 0.000 0.256 -0.004 0.207 0.000
H12 -1.859 -0.306 2.650 0.000 0.000 0.000 0.731 2.185 -1.772 0.000
H13 -1.424 1.397 2.506 0.000 0.000 0.000 0.393 1.699 0.245 0.000
H14 1.218 1.522 1.253 0.000 0.000 0.000 -0.038 0.025 -0.051 0.000
H15 1.926 -1.039 0.161 0.000 0.000 0.000 0.026 -0.040 -0.054 0.000
H16 0.531 0.688 -1.964 0.000 0.000 0.000 0.002 0.000 -0.004 0.000
H17 2.727 -1.511 -2.127 0.000 0.000 0.000 0.004 -0.009 0.010 0.000
H18 2.060 -0.537 -3.534 0.000 0.000 0.000 0.002 0.003 0.012 0.000
H19 -0.981 -1.006 -0.763 0.000 0.000 0.000 0.003 -0.002 0.009 0.000
H20 -0.315 -2.010 0.541 0.000 0.000 0.000 -0.011 0.007 0.012 0.000

Sum of the work: 0.835 eV. Energy above the relaxed shape: 0.987 eV

C/N=C(/CN(C)C)C1CCC1

atom x y z dx dy dz Fx Fy Fz work
C1 2.931 0.217 -1.097 -0.071 0.064 0.005 8.919 -12.551 3.898 0.709
N2 2.028 -0.892 -0.835 0.059 -0.066 -0.047 -3.415 2.164 3.582 0.256
C3 1.053 -0.443 0.098 0.022 0.034 0.094 2.262 -15.416 -8.886 0.655
C4 -0.040 -1.572 0.309 -0.014 -0.065 -0.001 2.469 1.002 1.430 0.051
N5 -1.299 -1.095 -0.211 0.028 0.015 0.011 -0.743 -0.277 0.484 0.010
C6 -2.387 -1.873 0.394 -0.015 0.076 0.058 2.763 -3.604 -2.907 0.242
C7 -1.336 -1.113 -1.664 -0.001 0.092 0.009 -0.062 -3.643 -0.974 0.172
C8 0.873 0.677 0.578 -0.027 -0.207 -0.054 0.844 16.765 7.294 1.944
C9 -0.069 1.196 1.743 0.028 0.043 -0.041 0.113 -4.685 3.051 0.162
C10 -0.455 2.466 1.212 -0.112 -0.086 0.032 5.563 5.742 -0.748 0.570
C11 0.158 2.152 -0.124 -0.029 0.139 0.042 0.559 -3.654 -3.793 0.342
H12 3.686 -0.231 -1.847 0.048 0.019 0.038 -1.091 1.167 0.816 0.000
H13 2.494 0.912 -1.412 -0.092 -0.190 0.033 -5.943 10.807 -4.364 0.825
H14 3.558 0.312 -0.160 -0.069 -0.043 0.069 -0.695 0.804 -0.917 0.025
H15 0.384 -2.552 -0.049 0.077 -0.080 0.045 -0.709 0.824 -0.266 0.066
H16 -0.022 -1.666 1.437 0.105 -0.063 0.043 -0.868 -0.006 -1.009 0.067
H17 -2.364 -1.785 1.426 0.026 0.058 0.006 -0.184 0.242 1.821 -0.010
H18 -2.188 -3.102 0.103 0.038 -0.090 0.009 -0.536 2.888 0.877 0.136
H19 -3.292 -1.661 -0.070 0.046 -0.022 -0.012 -1.682 0.655 -0.466 0.043
H20 -1.238 -2.228 -2.036 -0.055 0.010 -0.018 -0.010 1.213 0.744 0.000
H21 -2.335 -0.921 -2.117 -0.042 -0.072 -0.065 0.884 0.983 0.590 0.073
H22 -0.427 -0.719 -2.127 0.115 -0.128 -0.033 -0.618 0.809 0.200 0.091
H23 1.878 1.191 0.934 -0.012 -0.047 0.010 -1.191 -1.056 -0.947 -0.027
H24 -0.970 0.592 1.628 0.014 0.059 -0.050 -0.014 -0.541 0.829 0.037
H25 0.425 1.101 2.857 0.140 0.011 0.056 -1.507 0.269 -2.713 0.180
H26 0.371 3.331 1.584 0.035 0.039 -0.018 -2.644 -1.732 -0.268 0.078
H27 -1.418 2.863 1.080 -0.062 -0.079 -0.125 -1.250 0.237 0.716 0.015
H28 -0.568 1.527 -0.686 0.054 -0.071 0.078 -0.012 0.945 -0.188 0.041
H29 0.818 2.690 -0.926 0.016 0.022 -0.148 -1.202 -0.349 2.113 0.170

Sum of the work: 6.921 eV. Energy above the relaxed shape: 6.689 eV